Bond dissociation enthalpy by substituent (computed, gas phase, 298.15 K, ±2 kJ/mol):

substituent	molecule	product	bond dissociation enthalpy (kJ/mol)
benzyl	O=CCC([SiH3])CCc1ccccc1	[CH]=O + [CH2]C([SiH3])CCc1ccccc1	336.1
methyl	CCC([SiH3])CC=O	[CH2]C([SiH3])CC + [CH]=O	337.2
H	CC([SiH3])CC=O	[CH2]C(C)[SiH3] + [CH]=O	339.6
cyclopropyl	O=CCC([SiH3])CC1CC1	[CH]=O + [CH2]C([SiH3])CC1CC1	340.4
4-nitrophenyl	O=CCC([SiH3])Cc1ccc([N+](=O)[O-])cc1	[CH]=O + [CH2]C([SiH3])Cc1ccc([N+](=O)[O-])cc1	341.3
4-pyridyl	O=CCC([SiH3])Cc1ccncc1	[CH]=O + [CH2]C([SiH3])Cc1ccncc1	342.2
cyano	N#CCC([SiH3])CC=O	[CH2]C([SiH3])CC#N + [CH]=O	344.7